**(Cu2S)4 clusters (±0.05 eV), calculated**

isomer  shape    neighbours per atom  relative energy (eV)
A       compact  2.5                  0.0
B       round    2.7                  0.1
C       compact  2.5                  0.1
D       compact  2.3                  0.2
E       round    2.3                  0.3
F       compact  2.5                  0.3

Isomer A (Å):
Cu -0.549 1.017 0.899
Cu 0.458 -1.198 0.397
S 1.259 -1.379 -1.770
Cu -0.120 0.125 -2.687
S -1.795 -0.823 0.779
Cu -1.041 -1.688 -1.296
Cu -2.145 0.493 -0.995
S 1.154 2.434 0.436
Cu -0.289 2.349 -1.272
S -1.681 1.639 -2.787
Cu 1.772 0.644 1.567
Cu 1.565 0.631 -0.868

Neighbours:
Cu: 7 with 2 S, 1 with 1 S
S: 3 with 4 Cu, 1 with 3 Cu

Isomer B (Å):
atom,x,y,z
Cu,0.277,0.529,1.779
Cu,-0.310,-1.964,-0.571
S,0.425,-1.631,-2.653
Cu,0.188,0.700,-2.759
S,-0.875,-1.495,1.536
Cu,-1.627,-0.611,-2.181
Cu,-1.583,0.135,0.185
S,2.250,0.760,0.541
Cu,0.435,1.591,-0.457
S,-1.547,1.621,-1.481
Cu,1.423,-1.361,1.097
Cu,1.707,-0.507,-1.214

Neighbours:
Cu: 8 with 2 S
S: 4 with 4 Cu

Isomer C (Å):
atom,x,y,z
Cu,-0.399,0.784,1.607
Cu,0.436,-0.681,-0.195
S,2.528,-0.019,-0.380
Cu,1.516,0.908,-2.058
S,-1.773,-0.627,0.313
Cu,-1.464,0.277,-1.662
Cu,-2.048,1.696,0.268
S,-0.289,3.049,0.810
Cu,-0.308,2.527,-1.363
S,-0.328,1.310,-3.280
Cu,1.452,1.740,0.362
Cu,0.236,-0.883,-2.868

Neighbours:
Cu: 7 with 2 S, 1 with 1 S
S: 3 with 4 Cu, 1 with 3 Cu

* * *

**(K2O)5 clusters (±0.5 kcal/mol)**

isomer,shape,neighbours per atom,relative energy (kcal/mol)
A,round,3.3,0
B,compact,3.2,4
C,flattened,3.2,6
D,compact,3.2,7

Isomer A (Å):
15
K10O5
K       2.141      1.622     -2.380
O      -2.750      1.863     -0.149
K      -3.929      0.088     -1.495
O       0.681      2.730     -0.650
K       0.378     -0.597      4.367
K      -0.771      2.347      1.487
O       1.400     -0.647     -1.574
O      -0.052     -0.094      2.183
K       0.144     -1.945      0.313
K      -0.804      0.755     -1.494
K      -1.530      3.845     -1.116
K      -0.260     -2.132     -2.753
O      -2.031     -1.514     -1.072
K       1.868      0.754      0.581
K      -2.497     -0.350      1.216

Neighbours:
K: 4 with 2 O, 4 with 3 O, 1 with 1 O, 1 with 4 O
O: 5 with 5 K

Isomer B (Å):
K -2.401 -5.632 0.806
K 3.392 -0.335 1.687
K -0.853 -1.945 1.982
K 0.071 0.853 -3.855
K 2.274 -0.087 -1.447
O 3.712 1.403 0.059
K -0.804 0.490 -0.790
O -0.386 -1.232 -2.572
K 1.411 2.038 0.738
K -2.267 -2.690 -2.138
O 0.927 2.059 -1.852
K 3.252 3.043 -1.700
O -1.648 -3.572 0.194
O 0.941 -0.657 0.918
K 0.612 -2.699 -0.763

Neighbours:
K: 5 with 2 O, 3 with 3 O, 1 with 1 O, 1 with 4 O
O: 2 with 4 K, 2 with 5 K, 1 with 6 K

Isomer C (Å):
15
K10O5
K      -1.318     -2.353     -4.491
O      -2.992     -4.948      0.062
K      -3.169     -0.556     -2.719
K      -3.781     -6.899     -1.154
O      -1.393     -2.044     -2.081
K      -7.598     -5.817     -3.726
K      -1.106     -3.284      0.089
K      -3.117     -3.916     -2.269
K      -5.358     -4.560      0.198
K      -5.665     -2.226     -6.327
K      -6.217     -2.907     -3.183
O      -5.512     -5.335     -2.289
O      -3.912     -2.367     -4.442
O      -6.892     -4.049     -5.257
K      -4.653     -4.960     -4.845

Neighbours:
K: 7 with 2 O, 2 with 3 O, 1 with 4 O
O: 3 with 4 K, 2 with 6 K

* * *

**(LiBr)2 clusters (machine-learned potential, ±0.5 kcal/mol)**

isomer: A, B
shape: flat, straight
neighbours per atom: 2.0, 1.5
relative energy (kcal/mol): 0, 29

Isomer A (Å):
atom,x,y,z
Br,-3.697,0.152,-0.549
Li,-3.203,-1.969,0.324
Br,-2.894,-1.849,2.645
Li,-3.379,0.270,1.770

Neighbours:
Br: 2 with 2 Li
Li: 2 with 2 Br

Isomer B (Å):
atom,x,y,z
Br,3.770,-1.470,3.173
Li,-2.080,-0.019,-0.084
Li,1.865,-0.976,2.159
Br,-0.230,-0.432,1.041

Neighbours:
Br: 1 with 1 Li, 1 with 2 Li
Li: 1 with 1 Br, 1 with 2 Br

* * *

**(MgH2)5 clusters (machine-learned potential, ±0.05 eV)**

| isomer | shape | neighbours per atom | relative energy (eV) |
| --- | --- | --- | --- |
| A | long | 2.8 | 0.0 |
| B | long | 2.5 | 0.1 |
| C | long | 2.7 | 0.2 |
| D | flattened | 2.4 | 0.2 |
| E | compact | 2.4 | 0.3 |

Isomer A (Å):
atom,x,y,z
H,-0.838,2.751,0.940
Mg,-1.465,-1.545,1.636
Mg,0.376,-3.321,0.411
H,2.193,3.801,1.039
H,1.114,-4.828,0.689
H,0.389,-1.726,1.708
Mg,-1.135,1.193,1.733
H,-1.556,-3.058,0.715
H,0.898,-1.938,-0.735
Mg,1.106,2.551,0.653
H,-1.123,-0.148,0.360
H,0.707,0.909,1.816
H,-2.023,-0.126,2.695
Mg,0.793,-0.378,0.195
H,1.284,1.178,-0.607

Neighbours:
H: 5 with 2 Mg, 3 with 3 Mg, 2 with 1 Mg
Mg: 4 with 4 H, 1 with 5 H

Isomer B (Å):
15
H10Mg5
H      -1.271      0.651      1.650
H      -1.080     -0.202     -0.811
Mg      0.333      0.580      0.621
H       0.195     -2.191     -1.745
Mg     -0.871     -1.977     -0.337
H       1.448      0.620      2.093
Mg     -1.356     -1.040      2.259
H       0.098      0.206     -3.884
H      -0.239     -1.290      3.614
Mg      0.293     -0.268     -2.261
H       0.274     -1.366      1.088
H       1.268      0.641     -0.925
H      -2.090     -2.233      1.038
Mg      1.526     -1.044      2.885
H       2.817     -2.077      3.279

Neighbours:
H: 7 with 2 Mg, 2 with 1 Mg, 1 with 3 Mg
Mg: 4 with 4 H, 1 with 3 H

Isomer C (Å):
atom,x,y,z
H,-0.155,2.524,0.956
Mg,-1.268,-2.171,2.130
Mg,-1.390,-1.692,-0.638
H,2.965,3.243,0.613
H,0.013,-1.809,0.640
H,-1.145,-3.383,3.314
Mg,-0.603,0.830,1.389
H,-2.514,-2.327,0.555
H,-0.072,-1.537,-1.895
Mg,1.611,2.286,0.230
H,-1.079,0.166,-0.325
H,1.222,0.418,0.976
H,-1.399,-0.309,2.492
Mg,0.825,-0.325,-0.755
H,1.444,1.248,-1.373

Neighbours:
H: 6 with 2 Mg, 2 with 1 Mg, 2 with 3 Mg
Mg: 5 with 4 H